# Reaction energies, computed (gas phase, 298.15 K, ±4 kJ/mol)

reaction: ΔH (kJ/mol)
COC(=O)c1ccc2c([N+](=O)[O-])ccc(C(C)=O)c2c1 + water, O = COC(=O)c1ccc2cccc(C(C)=O)c2c1 + nitric acid, O[N+](=O)[O-]: 104
COC(=O)c1ccc2cccc(C(C)=O)c2c1[N+](=O)[O-] + water, O = COC(=O)c1ccc2cccc(C(C)=O)c2c1 + nitric acid, O[N+](=O)[O-]: 78
CC(=O)c1cccc2ccc(C(=O)O)cc12 + methanol, CO = COC(=O)c1ccc2cccc(C(C)=O)c2c1 + water, O: -21
ethane, CC + COC(=O)c1ccc2cccc(C=O)c2c1 = COC(=O)c1ccc2cccc(C(C)=O)c2c1 + methane, C: -29
COC(=O)c1ccc2cccc(C(C)(O)OC)c2c1 = COC(=O)c1ccc2cccc(C(C)=O)c2c1 + methanol, CO: 37
COC(=O)c1ccc2cccc(C(C)(O)O)c2c1 = COC(=O)c1ccc2cccc(C(C)=O)c2c1 + water, O: 17
COC(=O)c1cc(Cl)c2cccc(C(C)=O)c2c1 + hydrogen chloride, Cl = COC(=O)c1ccc2cccc(C(C)=O)c2c1 + chlorine, ClCl: 119
COC(=O)c1ccc2ccc(Cl)c(C(C)=O)c2c1 + hydrogen chloride, Cl = COC(=O)c1ccc2cccc(C(C)=O)c2c1 + chlorine, ClCl: 114
CCOC(=O)C(O)C(C)(C)CCl + hydrogen chloride, Cl = CCOC(=O)C(O)C(C)(C)C + chlorine, ClCl: 118
CCOC(=O)C(O)(Cl)C(C)(C)C + hydrogen chloride, Cl = CCOC(=O)C(O)C(C)(C)C + chlorine, ClCl: 129
ethane, CC + COC(=O)C(O)C(C)(C)C = CCOC(=O)C(O)C(C)(C)C + methane, C: -24
CCOC(=O)C(=O)C(C)(C)C + hydrogen, [H][H] = CCOC(=O)C(O)C(C)(C)C: -94
CC(C)(C)C(O)C(=O)O + ethanol, CCO = CCOC(=O)C(O)C(C)(C)C + water, O: -23
CC(C)(C)CO + ethyl acetate, CCOC(C)=O = CCOC(=O)C(O)C(C)(C)C + methane, C: -21